Bracelet cut from silicon carbide, C20H70Si20, heated, 1.5 ps at each temperature, calculated

| temperature (K) | bonds left from before heating | pieces | outcome |
| --- | --- | --- | --- |
| 300 | 100% | 1 | holds its shape |
| 700 | 100% | 1 | holds its shape |
| 1100 | 100% | 1 | bends but holds |
| 1600 | 100% | 1 | bends but holds |
| 2200 | 100% | 1 | bends but holds |

---

Gate cut from zinc sulfide, Zn13S13, heated, 1.5 ps at each temperature

temperature (K),bonds left from before heating,pieces,outcome
300,100%,1,holds its shape
700,100%,1,bends but holds
1100,90%,1,bends but holds
1600,90%,1,bends but holds
2200,60%,1,loses its order

---

Ring cut from potassium bromide, K35Br35

Root-mean-square spreads of the atoms along three axes (Å): as cut 8.1 × 7.5 × 1.6, relaxed 5.9 × 3.6 × 2.8

Energy released: 30.4 eV, ±2%